Computed geometry (isolated molecules, Å, at the energy minimum)

17
C6H8ClNO
H -1.716 3.162 0.945
O -0.518 1.557 1.094
C -0.178 0.361 0.591
C -1.563 2.239 0.399
H -0.211 -2.133 -0.088
H 1.418 0.484 2.002
H 2.947 -1.240 -2.743
H 1.594 -0.835 0.816
C -0.300 -1.421 -0.913
H -2.467 1.635 0.392
H -1.266 2.437 -0.628
C 0.897 -0.273 1.428
C 2.025 -1.294 -2.220
C 0.971 -1.362 -1.640
H -1.068 -1.802 -1.582
N -0.733 -0.103 -0.449
Cl 0.166 -1.414 2.595

Structure: C#CC/N=C(\CCl)OC

14
C6H5NO2
H 0.449 -2.322 -1.669
C -0.431 2.673 0.607
H 1.552 -3.343 0.122
C -0.502 1.360 0.062
H -0.658 -2.789 -0.369
N -1.408 1.065 -0.845
O 1.303 -2.424 0.228
O -1.193 -0.273 -1.151
H -0.272 4.747 1.508
C 0.202 -2.160 -0.616
C -0.340 3.773 1.090
H 1.139 0.185 1.072
C -0.166 -0.734 -0.417
C 0.325 0.242 0.377

Structure: C#Cc1cc(CO)on1

37
C13H13F3N4O3S
H 1.051 0.446 -2.912
H -0.001 2.624 0.400
C -0.546 2.260 2.449
C -1.237 -0.866 5.289
O -1.825 -0.747 -2.566
C -0.184 1.891 1.172
C 0.750 -1.537 -2.066
H -0.328 -2.605 2.135
C 0.357 -1.117 -0.672
H -1.055 1.600 4.442
S 0.664 -1.054 -4.754
H -0.737 4.245 2.066
C -0.302 -0.462 1.830
O -1.186 1.203 -3.271
N -0.633 3.588 2.820
H 1.557 1.108 -5.332
N 0.283 0.166 -0.414
H -0.211 1.048 -5.556
C 0.448 -0.443 -3.078
C 2.242 -1.883 -2.068
C -0.787 1.276 3.449
C 0.720 0.499 -5.665
C -0.668 -0.046 3.133
H -1.228 3.791 3.604
H 2.835 -0.997 -1.840
C -0.060 0.529 0.854
N -0.978 0.044 -2.943
F -0.323 -0.164 5.955
H 2.435 -2.634 -1.306
C -0.163 -1.804 1.427
O -0.879 -1.097 4.009
H 2.554 -2.272 -3.034
N 0.162 -2.143 0.200
H 0.865 0.227 -6.708
F -1.372 -2.038 5.874
H 0.170 -2.427 -2.310
F -2.392 -0.210 5.385

Structure: CS[C@H]([C@@H](C)c1ncc2c(OC(F)(F)F)cc(N)cc2n1)[N+](=O)[O-]